Computed reaction thermochemistry (gas phase, 298.15 K, machine-learned potential, ±3 kJ/mol)

reaction: ΔH (kJ/mol); ΔG (kJ/mol)
- COC1COC(NC(C)=O)C1 + chlorine (ClCl) -> COC1CC(NC(C)=O)OC1Cl + hydrogen chloride (Cl): -146.2; -146.2